Distorted molecules: calculated forces (eV/Å, ±0.009) and positions (Å); atoms in the order of the SMILES, hydrogens last

Cc1ccc([C@H](CO)OP(=O)(O)O)cc1

Energy above the relaxed shape: 2.848 eV

atom Fx Fy Fz x y z
C1 -0.048 0.032 0.543 -1.627 3.677 -2.333
C2 0.737 -0.585 -6.985 -1.064 2.448 -1.679
C3 -6.033 11.138 8.020 -0.955 2.075 -0.472
C4 3.051 -6.353 1.986 -0.563 1.183 0.328
C5 0.676 -1.457 0.346 0.000 0.162 -0.435
C6 0.098 -0.158 -0.165 0.501 -1.099 0.206
C7 -0.001 -0.009 0.008 -0.644 -2.085 0.407
O8 -0.002 0.021 -0.034 -0.198 -3.338 0.904
O9 -0.032 0.059 0.001 1.116 -0.752 1.460
P10 0.034 -0.012 0.004 1.757 -1.826 2.415
O11 -0.022 -0.002 0.002 0.829 -2.470 3.346
O12 -0.001 0.006 0.010 2.891 -0.980 3.093
O13 -0.014 0.000 -0.012 2.557 -2.812 1.480
C14 0.061 -0.121 -0.110 0.028 0.291 -1.819
C15 0.240 -0.271 -1.606 -0.501 1.422 -2.434
H16 0.013 -0.018 0.058 -2.682 3.802 -2.087
H17 0.052 -0.115 0.056 -1.537 3.622 -3.416
H18 -0.003 -0.024 0.053 -1.105 4.572 -1.996
H19 1.323 -2.442 -1.927 -1.511 3.100 0.315
H20 -0.221 0.492 -0.172 -0.575 1.098 1.406
H21 0.012 -0.034 0.025 1.262 -1.562 -0.426
H22 -0.002 -0.009 0.002 -1.386 -1.640 1.073
H23 -0.008 -0.001 -0.009 -1.109 -2.260 -0.561
H24 -0.005 -0.003 0.034 -0.220 -3.297 1.871
H25 0.002 0.002 -0.008 2.926 -1.158 4.036
H26 0.012 0.004 0.008 1.934 -3.434 1.077
H27 -0.008 0.013 0.012 0.471 -0.490 -2.424
H28 0.092 -0.152 -0.142 -0.468 1.509 -3.512

Bond to hydrogen, length, relaxed length, force on H away from its neighbour:
C1–H16 1.090 1.090 -0.002
C1–H17 1.088 1.088 -0.046
C1–H18 1.090 1.090 -0.005
C3–H19 1.407 1.082 -3.380
C4–H20 1.081 1.081 -0.208
C6–H21 1.092 1.092 0.008
C7–H22 1.092 1.092 -0.001
C7–H23 1.088 1.088 0.012
O8–H24 0.968 0.968 0.034
O12–H25 0.960 0.960 -0.008
O13–H26 0.968 0.968 -0.014
C14–H27 1.083 1.083 -0.019
C15–H28 1.082 1.082 0.132

CCC/C(O)=C/c1ccc([N+](=O)[O-])cc1

Energy above the relaxed shape: 9.257 eV

atom Fx Fy Fz x y z
C1 7.337 -8.577 11.384 1.382 0.385 3.369
C2 3.732 -1.233 -2.411 2.354 -0.630 2.847
C3 -2.070 2.019 -1.817 1.751 -1.726 1.920
C4 10.473 -2.528 3.110 1.031 -0.899 0.654
O5 4.984 -12.390 14.867 2.163 -0.304 -0.158
C6 1.263 5.938 -9.640 -0.206 -0.998 0.519
C7 1.693 -3.939 1.908 -0.752 -0.213 -0.688
C8 -2.618 4.306 -1.138 -1.975 0.241 -0.515
C9 -4.847 -0.748 10.638 -2.619 1.022 -1.588
C10 7.533 -1.295 -13.452 -2.080 0.999 -2.675
N11 6.354 -2.858 -2.548 -2.726 1.717 -3.910
O12 -1.279 -0.382 3.564 -2.153 1.698 -5.090
O13 -5.653 3.357 0.761 -3.676 2.283 -3.653
C14 -3.132 -0.156 12.430 -0.809 0.295 -3.109
C15 -9.459 7.654 -3.659 -0.130 -0.359 -1.908
H16 -6.993 7.713 -9.566 0.926 0.861 2.801
H17 -0.537 -0.396 -0.867 1.878 1.008 4.161
H18 -0.196 0.828 0.014 0.693 -0.295 3.913
H19 -2.214 -0.445 0.779 3.302 -0.188 2.275
H20 -0.731 0.793 0.801 2.930 -1.260 3.550
H21 -0.724 0.926 0.350 2.490 -2.485 1.546
H22 1.330 0.442 -0.369 0.852 -2.236 2.403
H23 -8.505 11.441 -13.413 1.811 0.143 -0.681
H24 -5.834 -3.649 6.272 -0.806 -1.321 1.131
H25 -0.886 -0.488 0.574 -2.229 0.504 0.487
H26 0.939 -0.468 -0.254 -3.578 1.551 -1.389
H27 2.184 -0.221 -6.575 -0.494 0.254 -4.000
H28 7.855 -5.646 -1.743 0.571 -0.889 -2.151

Bond to hydrogen, length, relaxed length, force on H away from its neighbour:
C1–H16 0.870 1.090 14.128
C1–H17 1.123 1.089 -1.068
C1–H18 1.110 1.091 -0.379
C2–H19 1.192 1.090 -2.299
C2–H20 1.106 1.092 -0.323
C3–H21 1.123 1.092 -1.218
C3–H22 1.141 1.090 -1.402
O5–H23 0.773 0.963 19.569
C6–H24 0.916 1.082 9.300
C8–H25 1.067 1.082 0.630
C9–H26 1.113 1.079 -1.077
C14–H27 0.946 1.078 6.930
C15–H28 0.912 1.081 9.786

CP(C)COCOCc1ccc([N+](=O)[O-])cc1

Energy above the relaxed shape: 7.665 eV

atom Fx Fy Fz x y z
C1 2.302 -6.547 2.575 -0.693 -3.015 -1.615
P2 -4.110 4.395 -4.458 -2.243 -3.364 -0.909
C3 -0.914 -2.728 6.849 -1.915 -3.760 0.637
C4 0.339 -1.751 -1.870 -2.689 -1.356 -0.582
O5 -0.292 -4.305 -0.802 -1.590 -0.767 0.153
C6 -1.801 3.040 -2.976 -1.743 0.470 0.508
O7 1.123 -1.490 1.946 -1.676 1.349 -0.750
C8 2.464 5.080 2.170 -0.456 1.058 -1.333
C9 -0.236 -9.815 -2.411 0.874 1.693 -0.508
C10 -1.465 4.070 1.724 1.962 0.720 -0.215
C11 -0.782 -3.873 -2.615 2.967 1.285 0.740
C12 -3.006 4.023 -0.296 2.840 2.561 1.123
N13 2.052 -13.082 -3.574 3.883 3.218 1.981
O14 -1.418 4.576 0.754 4.800 2.195 2.131
O15 -0.029 7.083 2.896 3.875 4.240 2.425
C16 12.691 2.824 8.950 1.610 3.426 0.717
C17 -5.422 0.294 -3.605 0.792 2.905 -0.026
H18 -0.432 2.348 -4.949 -0.782 -2.653 -2.513
H19 -0.582 3.784 1.143 -0.296 -4.296 -1.925
H20 0.882 0.275 0.433 -0.015 -2.506 -0.980
H21 0.270 -0.307 0.017 -1.200 -3.127 1.162
H22 0.018 1.148 0.796 -1.611 -4.852 0.554
H23 2.372 -0.165 -1.901 -2.920 -3.747 1.341
H24 0.833 0.377 -0.094 -3.674 -1.328 -0.061
H25 0.074 -0.414 1.805 -2.770 -0.912 -1.645
H26 -1.142 0.322 1.725 -2.760 0.709 0.644
H27 0.745 0.834 0.972 -0.990 0.712 1.197
H28 -0.160 1.267 -2.476 -0.407 1.688 -2.142
H29 0.218 -3.568 -0.468 -0.196 0.139 -1.650
H30 0.222 1.093 0.181 1.899 -0.350 -0.502
H31 -0.555 0.953 -0.025 3.772 0.588 1.031
H32 -1.395 -0.872 -1.248 1.806 4.411 1.243
H33 -2.865 1.131 -1.165 0.042 3.549 -0.258

Bond to hydrogen, length, relaxed length, force on H away from its neighbour:
C1–H18 0.972 1.091 5.485
C1–H19 1.376 1.089 -3.947
C1–H20 1.059 1.090 0.956
C3–H21 1.090 1.088 0.007
C3–H22 1.137 1.089 -1.156
C3–H23 1.227 1.090 -3.035
C4–H24 1.115 1.096 -0.771
C4–H25 1.155 1.094 -1.826
C6–H26 1.054 1.092 1.398
C6–H27 1.049 1.091 1.366
C8–H28 1.027 1.088 2.721
C8–H29 1.006 1.093 3.462
C10–H30 1.110 1.082 -1.113
C11–H31 1.104 1.079 -1.013
C16–H32 1.134 1.079 -1.578
C17–H33 1.015 1.080 3.100